## Calculated bond strengths (isolated molecules, 298.15 K, some bonds left out, from a machine-learned potential, ±2 kJ/mol)

### c1n[nH]c2c1CCN2

bond: radicals formed | bond dissociation enthalpy (kJ/mol)
- C-H: [c]1n[nH]c2c1CCN2 + [H] | 486.5
- C-H: [CH]1Cc2cn[nH]c2N1 + [H] | 385.8
- C-H: [CH]1CNc2[nH]ncc21 + [H] | 367.1
- N-H: C1=N[N]C2=C1CCN2 + [H] | 366.4
- N-H: c1n[nH]c2c1CC[N]2 + [H] | 321.8

### CC(=O)C1CCC(C)C1

- C-H: [CH2]C1CCC(C(C)=O)C1 + [H] | 424.8
- C-H: CC(=O)C1C[CH]C(C)C1 + [H] | 408.8
- C-H: CC(=O)C1[CH]C(C)CC1 + [H] | 407.7
- C-H: [CH2]C(=O)C1CCC(C)C1 + [H] | 403.5
- C-H: CC(=O)C1[CH]CC(C)C1 + [H] | 402.7
- C-H: C[C]1CCC(C(C)=O)C1 + [H] | 398.6
- C-C: CC(=O)C1C[CH]CC1 + [CH3] | 364.7
- C-H: CC(=O)[C]1CCC(C)C1 + [H] | 362.2
- C-C: [CH3] + CC1CCC([C]=O)C1 | 352.8
- C-C: C[C]=O + CC1C[CH]CC1 | 336.7

### Nc1cc(Br)cc(Br)c1

- C-H: Nc1cc(Br)[c]c(Br)c1 + [H] | 486.9
- C-H: Nc1[c]c(Br)cc(Br)c1 + [H] | 481.7
- C-N: [NH2] + Brc1c[c]cc(Br)c1 | 439.0
- N-H: [NH]c1cc(Br)cc(Br)c1 + [H] | 388.4
- C-Br: Nc1c[c]cc(Br)c1 + [Br] | 341.6

### C#CC1(S(=O)(=O)Nc2cncc(OC)n2)NC(OC)CS1

- C-H: [C]#CC1(S(=O)(=O)Nc2cncc(OC)n2)NC(OC)CS1 + [H] | 560.0
- C-H: C#CC1(S(=O)(=O)Nc2[c]ncc(OC)n2)NC(OC)CS1 + [H] | 464.0
- C-H: C#CC1(S(=O)(=O)Nc2cn[c]c(OC)n2)NC(OC)CS1 + [H] | 452.3
- C-C: [C]#C + COc1cncc(NS(=O)(=O)[C]2NC(OC)CS2)n1 | 451.0
- C-N: C#CC1(S([NH])(=O)=O)NC(OC)CS1 + COc1cnc[c]n1 | 437.6
- C-O: C#CC1(S(=O)(=O)Nc2cnc[c]n2)NC(OC)CS1 + C[O] | 433.5
- C-H: C#CC1(S(=O)(=O)Nc2cncc(O[CH2])n2)NC(OC)CS1 + [H] | 413.6
- N-H: C#CC1(S(=O)(=O)[N]c2cncc(OC)n2)NC(OC)CS1 + [H] | 408.1
- C-H: C#CC1(S(=O)(=O)Nc2cncc(OC)n2)NC(O[CH2])CS1 + [H] | 406.5
- N-H: C#CC1(S(=O)(=O)Nc2cncc(OC)n2)[N]C(OC)CS1 + [H] | 405.3
- C-H: C#CC1(S(=O)(=O)Nc2cncc(OC)n2)N[C](OC)CS1 + [H] | 391.2
- C-H: C#CC1(S(=O)(=O)Nc2cncc(OC)n2)NC(OC)[CH]S1 + [H] | 385.7
- C-O: C#CC1(S(=O)(=O)Nc2cncc(OC)n2)NC([O])CS1 + [CH3] | 357.0
- C-O: C#CC1(S(=O)(=O)Nc2cncc(OC)n2)N[CH]CS1 + C[O] | 350.9
- C-O: C#CC1(S(=O)(=O)Nc2cncc([O])n2)NC(OC)CS1 + [CH3] | 282.3
- C-S: C#C[C]1NC(OC)CS1 + COc1cncc(N[S](=O)=O)n1 | 221.5

### C=Cc1cnc(C(=O)OC)nc1

- C-C: [CH]=C + COC(=O)c1nc[c]cn1 | 493.1
- C-H: [CH]=Cc1cnc(C(=O)OC)nc1 + [H] | 465.0
- C-H: C=Cc1[c]nc(C(=O)OC)nc1 + [H] | 440.7
- C-H: C=[C]c1cnc(C(=O)OC)nc1 + [H] | 428.3
- C-H: [CH2]OC(=O)c1ncc(C=C)cn1 + [H] | 414.3
- C-O: C=Cc1cnc([C]=O)nc1 + C[O] | 412.3
- C-C: C=Cc1cn[c]nc1 + CO[C]=O | 410.6
- C-O: C=Cc1cnc(C([O])=O)nc1 + [CH3] | 359.9

### Brc1ccc(-c2ccccc2)s1

- C-C: Brc1cc[c]s1 + [c]1ccccc1 | 514.8
- C-H: Brc1[c]cc(-c2ccccc2)s1 + [H] | 487.1
- C-H: Brc1c[c]c(-c2ccccc2)s1 + [H] | 479.5
- C-H: Brc1ccc(-c2cc[c]cc2)s1 + [H] | 472.1
- C-H: Brc1ccc(-c2c[c]ccc2)s1 + [H] | 471.6
- C-H: Brc1ccc(-c2[c]cccc2)s1 + [H] | 469.9
- C-Br: [Br] + [c]1ccc(-c2ccccc2)s1 | 348.8